Conformers (computed, gas phase, atoms numbered as in the SMILES, hydrogens last, ±0.1 kcal/mol)

C=C/C(O)=C/C(=O)CC(C)(C)C

conformer: shape | energy above the lowest (kcal/mol)
- 1: C1-C2-C3-O4 0°; C2-C3-O4-H16 -180°; C3-C5-C6-O7 0°; C5-C6-C8-C9 -99°; C6-C8-C9-C10 -65°; hydrogen bond O4-H···O7 1.64 Å | 0.00
- 2: C1-C2-C3-O4 0°; C2-C3-O4-H16 -180°; C3-C5-C6-O7 0°; C5-C6-C8-C9 180°; C6-C8-C9-C10 -180°; hydrogen bond O4-H···O7 1.66 Å | 0.69
- 3: C1-C2-C3-O4 161°; C2-C3-O4-H16 180°; C3-C5-C6-O7 1°; C5-C6-C8-C9 95°; C6-C8-C9-C10 -59°; hydrogen bond O4-H···O7 1.62 Å | 2.17
- 4: C1-C2-C3-O4 -168°; C2-C3-O4-H16 180°; C3-C5-C6-O7 0°; C5-C6-C8-C9 96°; C6-C8-C9-C10 -60°; hydrogen bond O4-H···O7 1.62 Å | 2.22
- 5: C1-C2-C3-O4 -160°; C2-C3-O4-H16 -180°; C3-C5-C6-O7 0°; C5-C6-C8-C9 -178°; C6-C8-C9-C10 -62°; hydrogen bond O4-H···O7 1.64 Å | 2.99

CC(=O)N[C@@H]1CO[C@@H](C(N)=O)O[C@H]1/C(F)=N/C1CCCCCC1

- 1: C1-C2-N4-C5 170°; C2-N4-C5-C6 65°; O7-C8-C9-N10 99°; C8-C9-N10-H32 8°; O12-C13-C14-F15 -62°; N4 on C5 equatorial; C9 on C8 equatorial; C14 on C13 equatorial | 0.00
- 2: C1-C2-N4-C5 16°; C2-N4-C5-C6 -125°; O7-C8-C9-N10 98°; C8-C9-N10-H32 8°; O12-C13-C14-F15 -72°; N4 on C5 equatorial; C9 on C8 equatorial; C14 on C13 equatorial | 2.33
- 3: C1-C2-N4-C5 -173°; C2-N4-C5-C6 -109°; O7-C8-C9-N10 91°; C8-C9-N10-H32 9°; O12-C13-C14-F15 -70°; N4 on C5 equatorial; C9 on C8 equatorial; C14 on C13 equatorial | 2.58
- 4: C1-C2-N4-C5 173°; C2-N4-C5-C6 65°; O7-C8-C9-N10 97°; C8-C9-N10-H32 179°; O12-C13-C14-F15 55°; N4 on C5 equatorial; C9 on C8 equatorial; C14 on C13 equatorial | 3.27
- 5: C1-C2-N4-C5 169°; C2-N4-C5-C6 66°; O7-C8-C9-N10 22°; C8-C9-N10-H32 -179°; O12-C13-C14-F15 60°; N4 on C5 equatorial; C9 on C8 equatorial; C14 on C13 equatorial | 3.44

CC(=O)N[C@@H]1CO[C@H](C(N)=O)O[C@@H]1/C(F)=N/C1CCCCCC1

- 1: C1-C2-N4-C5 -172°; C2-N4-C5-C6 -152°; O7-C8-C9-N10 -103°; C8-C9-N10-H32 -11°; O12-C13-C14-F15 -43°; N4 on C5 axial; C9 on C8 equatorial; C14 on C13 equatorial | 0.00
- 2: C1-C2-N4-C5 173°; C2-N4-C5-C6 -83°; O7-C8-C9-N10 -107°; C8-C9-N10-H32 -177°; O12-C13-C14-F15 -33°; N4 on C5 axial; C9 on C8 equatorial; C14 on C13 equatorial | 1.42
- 3: C1-C2-N4-C5 -178°; C2-N4-C5-C6 -77°; O7-C8-C9-N10 -23°; C8-C9-N10-H32 9°; O12-C13-C14-F15 159°; N4 on C5 axial; C9 on C8 equatorial; C14 on C13 equatorial | 2.74
- 4: C1-C2-N4-C5 -174°; C2-N4-C5-C6 -153°; O7-C8-C9-N10 -104°; C8-C9-N10-H32 -11°; O12-C13-C14-F15 -44°; N4 on C5 axial; C9 on C8 equatorial; C14 on C13 equatorial | 3.42
- 5: C1-C2-N4-C5 15°; C2-N4-C5-C6 -128°; O7-C8-C9-N10 -104°; C8-C9-N10-H32 -9°; O12-C13-C14-F15 34°; N4 on C5 axial; C9 on C8 equatorial; C14 on C13 equatorial | 3.65

FC(F)(F)OC1CCCCCC1

- 1: F1-C2-O5-C6 178°; C2-O5-C6-C7 131° | 0.00
- 2: F1-C2-O5-C6 -179°; C2-O5-C6-C7 107° | 0.23
- 3: F1-C2-O5-C6 -180°; C2-O5-C6-C7 109° | 0.54
- 4: F1-C2-O5-C6 -64°; C2-O5-C6-C7 -102° | 0.75
- 5: F1-C2-O5-C6 -48°; C2-O5-C6-C7 -73° | 0.86

C#C[C@@H]1[C@@]2(C)C[C@H](C(C)(C)C)CCCC[C@H]2C[C@@]1(C)C#C

conformer: shape; energy above the lowest (kcal/mol)
- 1: C6-C7-C8-C9 68°; 0.00
- 2: C6-C7-C8-C9 -51°; 5.03
- 3: C6-C7-C8-C9 170°; 5.65
- 4: C6-C7-C8-C9 35°; 6.18
- 5: C6-C7-C8-C9 -68°; 6.57

C#C[C@@H](C=O)/C=C\Cl

conformer: shape | energy above the lowest (kcal/mol)
- 1: C2-C3-C4-O5 129°; C2-C3-C6-C7 117° | 0.00
- 2: C2-C3-C4-O5 179°; C2-C3-C6-C7 -71° | 2.23
- 3: C2-C3-C4-O5 -22°; C2-C3-C6-C7 -76° | 2.82